Computed electron affinities of radicals (gas phase, 298.15 K, from a machine-learned potential, ±0.5 kcal/mol)

radical         anion            electron affinity (kcal/mol)
CC1=CCC[C]1C#N  CC1=CCC[C-]1C#N  29.6